## Conformers of O=Cc1cccc(/C=C\B(O)O)c1, calculated (isolated molecules, atoms numbered as in the SMILES, hydrogens last, from a machine-learned potential, ±0.4 kJ/mol)

{"conformer": "1", "shape": "O1-C2-C3-C4 -1°; C6-C7-C8-C9 46°; C8-C9-B10-O11 17°; C9-B10-O11-H20 -3°; C9-B10-O12-H21 -178°", "energy_above_the_lowest_kj_per_mol": 0.0}
{"conformer": "2", "shape": "O1-C2-C3-C4 180°; C6-C7-C8-C9 134°; C8-C9-B10-O11 168°; C9-B10-O11-H20 179°; C9-B10-O12-H21 5°", "energy_above_the_lowest_kj_per_mol": 1.1}